# Bonds broken and formed (computed, isolated molecules, 298.15 K, bond dissociation enthalpies in kJ/mol, machine-learned potential, ±2 kJ/mol)

OCc1ncc(Br)nn1 + hydrogen bromide, Br -> OCBr + Brc1cncnn1; broken C-C in OCc1ncc(Br)nn1 425.5, Br-H in hydrogen bromide, Br 364.7; formed C-Br in OCBr 287.5, C-H in Brc1cncnn1 465.7; ΔH 790.2 - 753.2 = 37.0 kJ/mol

C#CCCOC(C)=O + hydrogen bromide, Br -> CC(=O)Br + (2-hydroxyethyl)acetylene, C#CCCO; broken C-O in C#CCCOC(C)=O 416.3, Br-H in hydrogen bromide, Br 364.7; formed C-Br in CC(=O)Br 290.0, O-H in (2-hydroxyethyl)acetylene, C#CCCO 443.3; ΔH 781.0 - 733.3 = 47.7 kJ/mol